Distorted molecules: computed positions (Å) and forces (eV/Å, ±0.009); atoms in the order of the SMILES, hydrogens last

C#Cc1cccc(/C=C\CC=C)c1:

Energy above the relaxed shape: 0.16 eV

{"atoms": ["C", "C", "C", "C", "C", "C", "C", "C", "C", "C", "C", "C", "C", "H", "H", "H", "H", "H", "H", "H", "H", "H", "H", "H", "H"],
 "positions": [[0.8, -3.35, -2.19], [0.49, -2.19, -2.09], [0.12, -0.81, -1.98], [0.04, -0.01, -3.12], [-0.33, 1.32, -2.99], [-0.61, 1.86, -1.74], [-0.51, 1.07, -0.59], [-0.81, 1.68, 0.72], [-0.19, 1.45, 1.89], [0.98, 0.54, 2.12], [0.63, -0.77, 2.78], [-0.61, -1.22, 2.99], [-0.16, -0.27, -0.72], [1.08, -4.38, -2.27], [0.26, -0.44, -4.08], [-0.41, 1.94, -3.87], [-0.91, 2.89, -1.65], [-1.59, 2.43, 0.71], [-0.55, 1.99, 2.75], [1.69, 1.06, 2.76], [1.5, 0.34, 1.18], [1.47, -1.37, 3.09], [-1.48, -0.65, 2.69], [-0.77, -2.18, 3.46], [-0.13, -0.86, 0.08]],
 "forces": [[0.01, -0.05, 0.0], [-0.01, 0.04, 0.02], [0.0, 0.05, -0.04], [0.02, -0.04, -0.05], [-0.01, 0.02, 0.01], [0.0, 0.02, 0.0], [0.0, 0.04, -0.07], [0.04, -0.04, 0.01], [-0.03, 0.02, -0.02], [0.01, -0.02, -0.04], [-0.02, -0.01, 0.0], [0.01, 0.0, 0.0], [-0.11, 2.23, -3.01], [-0.01, 0.02, 0.0], [-0.01, 0.01, 0.02], [0.0, 0.0, 0.0], [0.0, -0.01, 0.0], [-0.02, 0.02, 0.0], [0.0, 0.0, 0.0], [0.01, 0.01, 0.01], [-0.01, 0.0, 0.01], [0.0, 0.0, 0.0], [0.0, 0.0, 0.0], [0.0, 0.0, 0.0], [0.13, -2.31, 3.14]]}

O=C(CC1CCC1)O/N=C/OC(F)(F)F:

Energy above the relaxed shape: 0.36 eV

{"atoms": ["O", "C", "C", "C", "C", "C", "C", "O", "N", "C", "O", "C", "F", "F", "F", "H", "H", "H", "H", "H", "H", "H", "H", "H", "H"],
 "positions": [[0.02, 0.64, -1.22], [-0.03, 0.48, -0.05], [0.91, -0.42, 0.73], [1.77, -1.29, -0.13], [1.04, -2.45, -0.92], [2.34, -3.31, -0.66], [2.66, -2.32, 0.5], [-0.83, 1.1, 0.83], [-1.66, 2.05, 0.2], [-2.51, 2.46, 1.02], [-3.45, 3.41, 0.76], [-3.47, 3.96, -0.47], [-2.37, 4.59, -0.77], [-4.47, 4.86, -0.5], [-3.73, 3.01, -1.43], [0.28, -0.98, 1.45], [1.57, 0.24, 1.35], [2.29, -0.72, -0.83], [0.76, -2.29, -1.96], [0.24, -2.82, -0.37], [3.04, -3.23, -1.42], [2.22, -4.37, -0.43], [2.22, -2.68, 1.45], [3.69, -2.09, 0.69], [-2.58, 2.14, 2.07]],
 "forces": [[-0.38, 0.43, -1.78], [1.67, -1.01, 1.14], [0.0, 0.69, 1.09], [-1.83, -1.13, -0.4], [2.25, 0.31, -0.31], [-1.58, 0.35, 1.36], [-0.25, -1.21, 0.79], [-0.92, 0.55, 0.66], [0.36, 0.02, -1.11], [-0.52, 0.03, 1.71], [0.14, -0.1, 0.05], [-1.47, -0.68, -1.47], [0.66, 0.18, -0.23], [0.5, -0.72, 0.16], [0.32, 1.29, 1.08], [0.44, 0.0, -0.26], [-0.6, -0.31, -0.3], [0.82, 1.01, -0.97], [-0.06, 0.17, -0.04], [-1.2, -0.55, 0.76], [1.05, 0.3, -1.34], [-0.09, 0.04, 0.17], [0.16, 0.07, -0.43], [0.55, 0.24, 0.03], [-0.01, 0.02, -0.35]]}

C#CCCC(=O)OP(=O)(O)O:

Energy above the relaxed shape: 1.89 eV

{"atoms": ["C", "C", "C", "C", "C", "O", "O", "P", "O", "O", "O", "H", "H", "H", "H", "H", "H", "H"],
 "positions": [[1.65, -2.85, 3.01], [0.89, -2.42, 2.14], [-0.05, -1.84, 1.23], [0.57, -0.48, 0.73], [-0.36, 0.05, -0.26], [-1.34, -0.4, -0.7], [0.02, 1.32, -0.71], [-0.59, 2.2, -2.02], [-0.05, 1.63, -3.18], [-0.16, 3.6, -1.68], [-2.15, 1.97, -1.76], [2.32, -3.28, 3.65], [-0.02, -2.53, 0.31], [-0.89, -1.8, 1.55], [1.53, -0.57, 0.35], [0.58, 0.24, 1.55], [0.44, 3.95, -2.38], [-2.4, 1.04, -1.59]],
 "forces": [[-2.53, 1.47, -2.99], [1.76, -1.25, 2.92], [11.44, -0.88, -6.2], [-3.03, -0.83, 2.05], [1.56, 3.85, -1.73], [-2.67, -2.22, -0.48], [0.62, 0.8, 0.37], [-2.27, -4.96, 3.88], [1.25, -0.83, -3.6], [0.57, 2.85, 0.03], [0.68, 1.34, -0.28], [1.18, -0.71, 1.2], [-0.45, 0.83, 1.03], [-10.05, 0.9, 3.83], [1.75, -0.3, -0.72], [0.25, -0.06, -0.05], [-0.71, -0.4, 0.79], [0.66, 0.4, -0.06]]}

CS(=O)(=O)CBC1CCC1:

Energy above the relaxed shape: 9.11 eV

{"atoms": ["C", "S", "O", "O", "C", "B", "C", "C", "C", "C", "H", "H", "H", "H", "H", "H", "H", "H", "H", "H", "H", "H", "H"],
 "positions": [[0.97, 1.22, -3.5], [0.03, 1.31, -1.97], [-1.45, 1.52, -2.68], [0.52, 2.1, -1.11], [0.07, -0.38, -1.4], [-0.6, -0.44, 0.01], [-0.32, -1.07, 1.41], [0.63, -0.02, 1.76], [-0.41, 0.0, 2.99], [-0.88, -1.43, 2.48], [0.61, 0.48, -4.1], [0.91, 2.13, -3.91], [1.88, 0.86, -3.2], [-0.46, -1.2, -1.94], [0.94, -0.83, -1.2], [-1.72, 0.26, 0.12], [0.59, -1.92, 0.82], [0.65, 0.84, 1.26], [1.52, -0.19, 2.15], [-0.01, 0.33, 4.02], [-1.24, 0.76, 2.84], [-0.21, -2.24, 3.22], [-1.79, -1.64, 2.46]],
 "forces": [[-0.47, -1.48, 3.9], [-13.27, -12.17, -18.02], [5.59, -0.6, 3.69], [7.11, 11.53, 12.78], [-3.22, -0.17, 0.88], [-4.99, 1.66, 1.82], [10.47, -2.32, -17.08], [-4.09, 0.71, 3.53], [-1.15, 2.74, 1.32], [4.74, -1.87, 13.38], [-1.8, -1.91, -1.68], [0.17, 3.72, -1.76], [2.84, -0.07, 0.49], [-0.07, 1.38, -0.21], [4.39, -0.87, 0.04], [1.59, -0.61, -0.47], [-2.33, 0.82, 1.35], [-0.04, 3.54, -2.1], [4.3, -1.59, 1.26], [-0.37, -1.33, -1.18], [0.99, -0.92, -0.28], [-2.06, 1.88, -2.16], [-8.33, -2.07, 0.49]]}